Heats of reaction (calculated, gas phase, 298.15 K, from a machine-learned potential, ±0.7 kcal/mol):

reaction,type,reaction enthalpy (kcal/mol),ΔG (kcal/mol),log10 K
CC(C)(Cl)c1coc(S)n1 + Cl → CC(C)c1coc(S)n1 + ClCl,reverse of the chlorination of a saturated carbon,32.0,30.8,-22.6
CC + CCc1coc(S)n1 → CC(C)c1coc(S)n1 + C,reverse of the exchange of groups with methane,-4.2,-3.2,2.3
CC(C)c1coc([N+](=O)[O-])n1 + O → CC(C)c1cocn1 + O[N+](=O)[O-],reverse of the nitration of the aromatic ring with nitric acid,20.0,18.7,-13.7
CC + CCc1cocn1 → CC(C)c1cocn1 + C,reverse of the exchange of groups with methane,-4.2,-3.2,2.3
COC(=O)c1coc(C(C)C)n1 + O → CC(C)c1nc(C(=O)O)co1 + CO,reverse of the esterification with methanol,4.3,3.4,-2.5
CCC + Cc1nc(C(=O)O)co1 → CC(C)c1nc(C(=O)O)co1 + C,reverse of the exchange of groups with methane,-3.7,-1.6,1.2
CC(C)c1nc(C(N)=O)c(Cl)o1 + Cl → CC(C)c1nc(C(N)=O)co1 + ClCl,reverse of the chlorination of the aromatic ring,24.2,23.7,-17.4
CC + CCc1nc(C(N)=O)co1 → CC(C)c1nc(C(N)=O)co1 + C,reverse of the exchange of groups with methane,-4.3,-3.1,2.3